**Enthalpies of isomers of C11H19N3O2S (calculated, gas phase, 298.15 K, machine-learned potential, ±0.7 kcal/mol)**

isomer                                                ΔH relative to the lowest isomer listed (kcal/mol)
CC(C)(C)[C@@H]1CCSC[C@@H]1COc1nnon1                   81.9
C=CNCS[C@@H]1CO[C@H]([C@@H](C)OCC)N1C#N               67.3
N#C[C@@]12C[C@H](S(N)(=O)=O)C[C@@H]1CCCCCN2           25.8
CNc1c(N)c(C(C)C)nc(C)c1S(C)(=O)=O                     21.7
CC(=O)N[C@@]1(N)C[C@H]1C(=O)[C@@H]1CNCC[C@H]1S        21.2
CC[C@@H]([C@H](C)c1ccc(CN)cn1)S(N)(=O)=O              17.0
CC(=O)[C@@]12C[C@@H](C(N)=O)NCC[C@@H]1CN[C@H]2S       11.9
CC(=O)N[C@@H]1[C@@H]2C[C@H](N)[C@@H]2CC[C@H]1SC(N)=O  0.0